# Electron affinities of radicals (calculated, gas phase, 298.15 K, from a machine-learned potential, ±3 kJ/mol)

radical: anion; electron affinity (kJ/mol)
C1CCC2CCC3C[N]CCCC23CC1: C1CCC2CCC3C[N-]CCCC23CC1; 75.7
C1CCC2CCCC3CC[N]CC23CC1: C1CCC2CCCC3CC[N-]CC23CC1; 90.6